# Calculated enthalpies of isomers (gas phase, 298.15 K)

## C8H12N2O (±0.9 kJ/mol)

isomer: ΔH relative to the lowest isomer listed (kJ/mol)
N#C[C@H]1C[C@@H](CN)CCC1=O: 5
N#C[C@H]1C[C@H](CN)CCC1=O: 0

## C9H14O2 (±0.9 kJ/mol)

COC(=O)/C(C)=C/C1CCC1: 0
COC(=O)/C(C)=C\C1CCC1: 6

## C7H9NO2S2 (±2 kJ/mol)

CS[C@H](Nc1cccs1)C(=O)O: 0
CSc1cc(S(C)(=O)=O)ccn1: 47
CS(=O)(=O)[N@]1C[C@H]1c1cccs1: 141
CNS(=O)(=O)c1cccc(S)c1: 35
CS(=O)(=O)c1nc(C2CC2)cs1: 131

## C7H17NSSi (±0.8 kJ/mol)

CN(/C=C/[Si](C)(C)C)CS: 0
CN(/C=C\[Si](C)(C)C)CS: 21